Electron affinities of radicals, computed (isolated molecules, 298.15 K, from a machine-learned potential, ±2 kJ/mol)

radical               anion                  electron affinity (kJ/mol)
[CH2]C(=O)CC1C=CCOO1  [CH2-]C(=O)CC1C=CCOO1  207
CC(=O)[CH]C1C=CCOO1   CC(=O)[CH-]C1C=CCOO1   211
[CH2]C(=O)OC1C=CCOO1  [CH2-]C(=O)OC1C=CCOO1  197